Isomers (computed, isolated molecules, 298.15 K)

C7H11NO3 (±0.2 kcal/mol):

isomer	relative enthalpy (kcal/mol)
COC/N=C\C=C/C(=O)OC	6.6
COC/N=C\C=C\C(=O)OC	3.8
COC/N=C/C=C\C(=O)OC	1.9
COC/N=C/C=C/C(=O)OC	0.0

C8H10BFN8O5 (±0.3 kcal/mol):

isomer	relative enthalpy (kcal/mol)
Cc1nnnn1/C(=N/OCOc1ncncn1)[C@H](F)OB(O)O	2.5
Cc1nnnn1/C(=N\OCOc1ncncn1)[C@H](F)OB(O)O	0.0

C10H9NO (±0.5 kcal/mol):

isomer	relative enthalpy (kcal/mol)
C#C[C@H]1Cc2cc(O)cnc2C1	42.5
COc1cccc2ccncc12	10.2
COc1cccc2ncccc12	8.9
OCc1ccc2ncccc2c1	3.5
OCc1nccc2ccccc12	0.0

C11H10N2O2 (±0.2 kcal/mol):

isomer	relative enthalpy (kcal/mol)
N#CCCC(=O)/C=C(/O)c1ccncc1	12.7
N#CCCC(=O)/C=C(\O)c1ccncc1	0.0

C15H19BrN4 (±0.3 kcal/mol):

isomer	relative enthalpy (kcal/mol)
N#C[C@H]1CC[C@H]2C[C@H](CCCc3ncnnc3Br)[C@@H]2C1	6.9
N#C[C@H]1CC[C@H]2C[C@@H](CCCc3ncnnc3Br)[C@@H]2C1	5.5
N#C[C@H]1CC[C@H]2C[C@@H](CCCc3ncnnc3Br)[C@H]2C1	0.2
N#C[C@H]1CC[C@H]2C[C@H](CCCc3ncnnc3Br)[C@H]2C1	0.0

C6H10O2S (±0.19 kcal/mol):

isomer	relative enthalpy (kcal/mol)
C=C(C)/C=C\S(C)(=O)=O	6.9
C=C(C)/C=C/S(C)(=O)=O	0.0